Enthalpies of isomers, computed (isolated molecules, 298.15 K, ±0.02 eV):

**C8H13NO2**

isomer,ΔH relative to the lowest isomer listed (eV)
CN(/C=C/[C@@H]1CO1)C[C@@H]1CO1,4.263
O=[N+]([O-])[C@@H]1CCC[C@H]1C1CC1,4.074
C=CC[C@@H](CCC(C)=O)N=O,3.609
COC/N=C/C=C/CC(C)=O,2.390
CC(=O)N[C@@H]1CC[C@H]1[C@@H]1CO1,2.188
C=C[C@@H](CO)N/C=C\C(C)=O,1.850
NC(=O)[C@@H]1CC[C@H]([C@H]2CO2)C1,1.307
CN=C(CC(C)=O)CC(C)=O,1.296
C=C[C@@H](CC=O)CNC(C)=O,1.163
CO[C@@H]1C=CCC[C@H]1C(N)=O,1.009
CC(=O)C1CCN(C=O)CC1,0.524
CC(C)[C@@H]1CC(=O)N(C=O)C1,0.000

**C9H19NS**

isomer,ΔH relative to the lowest isomer listed (eV)
CS[C@H]1CC[C@H](N(C)C)CC1,0.005
CS[C@@H]1CCC[C@H](N(C)C)C1,0.000

**C14H19NO3S**

isomer,ΔH relative to the lowest isomer listed (eV)
O=S(=O)(c1ccccn1)[C@@H]1CC[C@@H]2CCCO[C@H]2C1,0.164
O=S(=O)(c1ccccn1)[C@@H]1CC[C@@H]2CCCO[C@@H]2C1,0.161
O=S(=O)(c1ccccn1)[C@@H]1CC[C@H]2CCCO[C@H]2C1,0.038
O=S(=O)(c1ccccn1)[C@@H]1CC[C@H]2CCCO[C@@H]2C1,0.000